## Conformers of C=CCC/C(CC(=O)O)=N/O (computed, isolated molecules, atoms numbered as in the SMILES, hydrogens last, from a machine-learned potential, ±0.004 eV)

conformer	shape	relative energy (eV)
1	C1-C2-C3-C4 -121°; C2-C3-C4-C5 64°; C3-C4-C5-C6 65°; C4-C5-C6-C7 -98°; C5-C6-C7-O8 116°; hydrogen bond O9-H···O11 1.83 Å	0.000
2	C1-C2-C3-C4 -118°; C2-C3-C4-C5 -68°; C3-C4-C5-C6 -67°; C4-C5-C6-C7 111°; C5-C6-C7-O8 -26°	0.053
3	C1-C2-C3-C4 -126°; C2-C3-C4-C5 79°; C3-C4-C5-C6 -64°; C4-C5-C6-C7 104°; C5-C6-C7-O8 -10°	0.059
4	C1-C2-C3-C4 120°; C2-C3-C4-C5 -56°; C3-C4-C5-C6 -63°; C4-C5-C6-C7 -96°; C5-C6-C7-O8 116°; hydrogen bond O9-H···O11 1.84 Å	0.067
5	C1-C2-C3-C4 123°; C2-C3-C4-C5 -56°; C3-C4-C5-C6 -62°; C4-C5-C6-C7 -93°; C5-C6-C7-O8 14°	0.072